Heats of reaction (calculated, gas phase, 298.15 K, from a machine-learned potential, ±2 kJ/mol)

| reaction | reaction enthalpy (kJ/mol) | Gibbs energy of reaction (kJ/mol) | log10 K |
| --- | --- | --- | --- |
| [C-]#[N+]CF + ClCl (chlorine) ⇌ [C-]#[N+]C(F)Cl + Cl (hydrogen chloride) | -107.4 | -105.4 | 18.5 |
| [C-]#[N+]CF ⇌ N#CCF | -78.7 | -77.6 | 13.6 |
| [C-]#[N+]CNC(C)=O + ClCl (chlorine) ⇌ [C-]#[N+]C(Cl)NC(C)=O + Cl (hydrogen chloride) | -108.0 | -105.7 | 18.5 |
| [C-]#[N+]CNC(C)=O + C (methane) ⇌ CC (ethane) + [C-]#[N+]CNC=O | 44.7 | 42.1 | -7.4 |
| [C-]#[N+]COC ⇌ COCC#N | -79.4 | -78.4 | 13.7 |
| [C-]#[N+]COC + ClCl (chlorine) ⇌ [C-]#[N+]C(Cl)OC + Cl (hydrogen chloride) | -117.7 | -115.6 | 20.3 |
| [C-]#[N+]COC(C)=O ⇌ CC(=O)OCC#N | -83.8 | -82.9 | 14.5 |
| [C-]#[N+]COC(C)=O + O (water) ⇌ CC(=O)O (acetic acid) + [C-]#[N+]CO | 4.9 | 0.0 | 0.0 |
| [C-]#[N+]CP(C)C + ClCl (chlorine) ⇌ [C-]#[N+]CP(C)CCl + Cl (hydrogen chloride) | -106.1 | -103.9 | 18.2 |
| [C-]#[N+]CP(C)C + ClCl (chlorine) ⇌ [C-]#[N+]C(Cl)P(C)C + Cl (hydrogen chloride) | -101.4 | -99.4 | 17.4 |
| [C-]#[N+]CS ⇌ N#CCS | -95.2 | -94.6 | 16.6 |
| [C-]#[N+]CS + ClCl (chlorine) ⇌ [C-]#[N+]C(S)Cl + Cl (hydrogen chloride) | -96.7 | -94.8 | 16.6 |
| [C-]#[N+]CSC + ClCl (chlorine) ⇌ [C-]#[N+]CSCCl + Cl (hydrogen chloride) | -112.3 | -109.3 | 19.1 |
| [C-]#[N+]CSC + ClCl (chlorine) ⇌ [C-]#[N+]C(Cl)SC + Cl (hydrogen chloride) | -102.3 | -99.8 | 17.5 |
| [C-]#[N+]C[N+](=O)[O-] + 3 [H][H] (hydrogen) ⇌ [C-]#[N+]CN + 2 O (water) | -484.6 | -468.7 | 82.1 |
| [C-]#[N+]C[N+](=O)[O-] ⇌ N#CC[N+](=O)[O-] | -94.8 | -93.6 | 16.4 |